# Effects of one substituent (computed, isolated molecules, 298.15 K, machine-learned potential, ±0.5 kcal/mol)

## Bond dissociation enthalpy

substituent: molecule | product | bond dissociation enthalpy (kcal/mol)
H: CC(=O)CCO | C[C]=O + [CH2]CO | 86.1
trifluoromethyl: O=C(CCO)CC(F)(F)F | O=[C]CC(F)(F)F + [CH2]CO | 86.8
nitro: O=C(CCO)C[N+](=O)[O-] | O=[C]C[N+](=O)[O-] + [CH2]CO | 87.9
methyl: CCC(=O)CCO | CC[C]=O + [CH2]CO | 86.3
benzyl: O=C(CCO)CCc1ccccc1 | O=[C]CCc1ccccc1 + [CH2]CO | 86.4
fluoro: O=C(CF)CCO | O=[C]CF + [CH2]CO | 87.7
aminomethyl: NCCC(=O)CCO | NCC[C]=O + [CH2]CO | 86.8
dihydroxyboryl: O=C(CCO)CB(O)O | O=[C]CB(O)O + [CH2]CO | 85.6

substituent: molecule | product | bond dissociation enthalpy (kcal/mol)
dimethylamino: CSc1cc(N(C)C)[nH]n1 | CSC1=N[N]C(N(C)C)=C1 + [H] | 84.4
acetoxy: CSc1cc(OC(C)=O)[nH]n1 | CSC1=N[N]C(OC(C)=O)=C1 + [H] | 93.7
ethyl: CCc1cc(SC)n[nH]1 | CCC1=CC(SC)=N[N]1 + [H] | 95.0
ethynyl: C#Cc1cc(SC)n[nH]1 | C#CC1=CC(SC)=N[N]1 + [H] | 95.9
hydroxymethyl: CSc1cc(CO)[nH]n1 | CSC1=N[N]C(CO)=C1 + [H] | 96.4
chloro: CSc1cc(Cl)[nH]n1 | CSC1=N[N]C(Cl)=C1 + [H] | 94.5
aminomethyl: CSc1cc(CN)[nH]n1 | CSC1=N[N]C(CN)=C1 + [H] | 96.5
phenyl: CSc1cc(-c2ccccc2)[nH]n1 | CSC1=N[N]C(c2ccccc2)=C1 + [H] | 93.4

## Loss of hydrogen from the alcohol

substituent: molecule | product | reaction enthalpy (kcal/mol)
carbamoyl: NC(=O)CC(O)CF | NC(=O)CC(=O)CF + [H][H] | 19.9
nitro: O=[N+]([O-])CC(O)CF | O=C(CF)C[N+](=O)[O-] + [H][H] | 22.2
mercapto: OC(CF)CS | O=C(CF)CS + [H][H] | 18.7
chloro: OC(CF)CCl | O=C(CF)CCl + [H][H] | 21.3
aminomethyl: NCCC(O)CF | NCCC(=O)CF + [H][H] | 19.1
vinyl: C=CCC(O)CF | C=CCC(=O)CF + [H][H] | 17.9
methyl: CCC(O)CF | CCC(=O)CF + [H][H] | 16.8
methylsulfonyl: CS(=O)(=O)CC(O)CF | CS(=O)(=O)CC(=O)CF + [H][H] | 20.5